Geometry and vibrations (calculated, gas phase, Å, at the energy minimum)

C=CC[SiH2]OC[SiH3], C4H12OSi2:

Harmonic vibrations (cm^-1): 23, 48, 57, 80, 88, 169, 178, 234, 274, 413, 512, 519, 582, 602, 729, 754, 776, 827, 846, 872, 901, 924, 938, 950, 959, 968, 995, 1017, 1053, 1110, 1192, 1219, 1254, 1320, 1328, 1440, 1466, 1480, 1684, 2219, 2230, 2248, 2266, 2270, 2994, 3040, 3040, 3096, 3143, 3151, 3239
Zero-point energy: 3.950 eV
Entropy at 298.15 K (vibrations below 60 cm^-1 counted as 60): 438.1 J/(mol K)
Rotational constants (GHz): 7.698, 0.539, 0.525

19
C=CC[SiH2]OC[SiH3] C4H12OSi2
H -1.2352 3.6242 3.0423
C -0.5607 3.0733 2.4038
H -1.9912 2.7349 0.9244
H -1.9997 -0.2292 0.1671
H 0.9507 1.8835 0.5671
Si -0.5518 -0.0318 0.4106
H 1.2356 -4.2387 -2.4555
H 1.0706 -2.0729 -3.5015
H -0.8544 -2.4827 -1.1897
H 0.4569 2.9403 2.7475
C -0.9623 2.5809 1.2315
H -0.2358 -0.5714 1.7516
O 0.3197 -0.8233 -0.7345
H 0.3827 -2.7620 0.0315
H -0.2276 2.0980 -0.7261
H 2.7556 -2.4776 -1.8261
Si 1.3764 -2.7828 -2.2466
C -0.1040 1.7734 0.3092
C 0.1745 -2.2361 -0.9068

C=CC[SiH2]OCc1ccc(C)cc1, C11H16OSi:

Harmonic vibrations (cm^-1): 23, 24, 40, 51, 60, 77, 107, 149, 199, 231, 285, 296, 370, 388, 412, 417, 471, 520, 577, 594, 650, 716, 745, 758, 765, 786, 831, 855, 857, 859, 906, 920, 948, 964, 965, 987, 991, 1018, 1024, 1042, 1052, 1065, 1114, 1131, 1181, 1201, 1223, 1237, 1250, 1272, 1327, 1331, 1350, 1402, 1418, 1436, 1445, 1465, 1496, 1502, 1516, 1555, 1625, 1666, 1681, 2220, 2261, 3029, 3037, 3040, 3093, 3094, 3107, 3128, 3140, 3149, 3168, 3169, 3184, 3186, 3236
Zero-point energy: 6.513 eV
Entropy at 298.15 K (vibrations below 60 cm^-1 counted as 60): 514.8 J/(mol K)
Rotational constants (GHz): 0.870, 0.513, 0.376

29
C=CC[SiH2]OCc1ccc(C)cc1 C11H16OSi
H 0.0077 -1.1774 -0.0003
H 3.3638 2.2745 -2.2125
H 0.2812 1.7240 1.9427
C -0.6732 1.4773 -1.2898
H -1.3119 -1.8448 -0.9630
H -3.2614 -1.9687 1.3791
C 1.6151 1.5358 0.2701
H -1.5665 1.4413 -1.9002
C 0.3604 1.6344 0.8668
C 0.5761 1.3772 -1.8814
H -2.0667 1.9048 1.7849
C 3.0920 1.3195 -1.7620
H 0.7280 -4.4936 1.5787
O -2.8064 0.3563 0.6338
H 1.3268 -2.7521 1.4046
H 3.0988 0.5697 -2.5516
H 2.5046 1.5572 0.8862
H 0.6538 1.2744 -2.9563
C -0.8826 -1.8080 0.0408
H -1.4738 -0.7735 2.4975
C -2.1557 1.6191 0.7336
H -2.8061 2.3386 0.2379
H -1.2901 -3.9502 0.3677
H 3.8618 1.0608 -1.0377
C -0.5465 -3.1782 0.5352
C 0.5605 -3.4919 1.2112
Si -2.1357 -1.0348 1.1984
C -0.7957 1.6039 0.0951
C 1.7416 1.4043 -1.1096

C=C[SiH2]OCB(O)O, C3H9BO3Si:

Harmonic vibrations (cm^-1): 25, 50, 64, 123, 133, 210, 251, 308, 362, 444, 472, 514, 587, 647, 680, 719, 771, 802, 839, 910, 921, 962, 992, 1023, 1027, 1038, 1071, 1104, 1254, 1299, 1300, 1420, 1442, 1471, 1484, 1636, 2229, 2275, 3010, 3051, 3124, 3135, 3212, 3800, 3861
Zero-point energy: 3.475 eV
Entropy at 298.15 K (vibrations below 60 cm^-1 counted as 60): 422.1 J/(mol K)
Rotational constants (GHz): 3.643, 0.726, 0.647

17
C=C[SiH2]OCB(O)O C3H9BO3Si
C 0.8404 0.1955 -0.7322
H 2.1160 1.3171 -3.6394
H -2.3016 -3.0418 1.3359
H 0.6691 -0.4442 2.3372
H 0.1927 -0.6119 -1.0881
O 1.9222 0.6459 -2.9820
Si -0.4192 0.2622 1.6255
H -0.6336 -2.6486 2.0112
C -1.5453 -2.2956 1.5443
H -0.9538 1.3696 2.4338
O 0.1618 0.9775 0.2655
C -1.7173 -1.0010 1.2485
H 0.4429 2.6404 -1.0477
O 0.9089 2.4678 -1.8728
B 1.2433 1.1547 -1.9213
H -2.6517 -0.7067 0.7796
H 1.7251 -0.2808 -0.2980

C=C[SiH2]OCCOC, C5H12O2Si:

Harmonic vibrations (cm^-1): 36, 52, 86, 111, 128, 139, 215, 254, 286, 359, 419, 434, 556, 662, 694, 759, 771, 869, 903, 951, 982, 984, 1026, 1036, 1056, 1131, 1163, 1189, 1196, 1237, 1267, 1300, 1322, 1400, 1434, 1440, 1481, 1501, 1505, 1507, 1520, 1637, 2234, 2242, 2988, 3001, 3024, 3040, 3060, 3095, 3118, 3133, 3144, 3219
Zero-point energy: 4.482 eV
Entropy at 298.15 K (vibrations below 60 cm^-1 counted as 60): 429.3 J/(mol K)
Rotational constants (GHz): 3.809, 0.851, 0.729

20
C=C[SiH2]OCCOC C5H12O2Si
C 2.3119 -1.3554 -1.4860
H -0.6062 0.3723 -1.7415
C -2.3559 1.9123 -0.3556
H 2.6492 -0.6729 -2.2602
H 0.6190 -2.1610 0.2234
C 1.2607 -1.3606 0.6087
H 1.5680 -2.0384 -1.9061
H -2.6272 2.6092 -1.1445
H 0.3875 2.0394 -0.3201
H 0.1308 -0.9845 2.3828
Si -0.7133 1.0615 -0.4396
O -0.7003 0.0229 0.8325
H 3.1630 -1.9391 -1.1239
H 1.0835 0.3939 1.8034
C -3.2408 1.7062 0.6265
C 0.4556 -0.4457 1.4930
H -3.0262 1.0185 1.4339
H 2.0840 -1.8133 1.1741
O 1.7556 -0.5759 -0.4526
H -4.1987 2.2106 0.6518

C=C[SiH2]OCOC(F)(F)F, C4H7F3O2Si:

Harmonic vibrations (cm^-1): 19, 27, 59, 66, 128, 145, 249, 278, 309, 378, 442, 510, 531, 607, 640, 658, 683, 722, 768, 780, 856, 905, 976, 998, 1026, 1038, 1058, 1143, 1192, 1210, 1269, 1300, 1312, 1345, 1444, 1466, 1539, 1637, 2263, 2290, 3078, 3126, 3136, 3143, 3215
Zero-point energy: 3.097 eV
Entropy at 298.15 K (vibrations below 60 cm^-1 counted as 60): 444.2 J/(mol K)
Rotational constants (GHz): 2.157, 0.604, 0.563

17
C=C[SiH2]OCOC(F)(F)F C4H7F3O2Si
Si 0.9810 -0.1304 -1.3209
F -2.3416 2.2793 0.9575
H 2.4308 1.1045 0.9088
F -2.5522 1.2382 -0.9169
H -0.5352 -1.4295 0.8513
C -1.1357 -0.8821 0.1278
H 2.4645 -1.8052 -0.0376
H 3.3890 -0.2959 1.6243
C -2.4042 1.0845 0.3985
F -3.5092 0.4722 0.8401
O -0.5161 -0.8075 -1.1027
C 2.6901 0.0533 0.8751
O -1.2898 0.4110 0.7280
H 1.3478 -0.5232 -2.6881
H 0.9214 1.3366 -1.1913
C 2.1700 -0.7601 -0.0531
H -2.1106 -1.3458 -0.0007